**Effects of one substituent, computed (gas phase, 298.15 K, machine-learned potential, ±2 kJ/mol)**

**Bond dissociation enthalpy**

{"substituent": "benzyl", "molecule": "C#Cc1cccc(CCCc2ccccc2)c1", "product": "C#Cc1cc[c]c(CCCc2ccccc2)c1 + [H]", "bond_dissociation_enthalpy_kj_per_mol": 471}
{"substituent": "aminomethyl", "molecule": "C#Cc1cccc(CCCN)c1", "product": "C#Cc1cc[c]c(CCCN)c1 + [H]", "bond_dissociation_enthalpy_kj_per_mol": 471}
{"substituent": "hydroxymethyl", "molecule": "C#Cc1cccc(CCCO)c1", "product": "C#Cc1cc[c]c(CCCO)c1 + [H]", "bond_dissociation_enthalpy_kj_per_mol": 471}
{"substituent": "isopropyl", "molecule": "C#Cc1cccc(CCC(C)C)c1", "product": "C#Cc1cc[c]c(CCC(C)C)c1 + [H]", "bond_dissociation_enthalpy_kj_per_mol": 472}
{"substituent": "phenyl", "molecule": "C#Cc1cccc(CCc2ccccc2)c1", "product": "C#Cc1cc[c]c(CCc2ccccc2)c1 + [H]", "bond_dissociation_enthalpy_kj_per_mol": 472}
{"substituent": "ethyl", "molecule": "C#Cc1cccc(CCCC)c1", "product": "C#Cc1cc[c]c(CCCC)c1 + [H]", "bond_dissociation_enthalpy_kj_per_mol": 472}
{"substituent": "cyclopropyl", "molecule": "C#Cc1cccc(CCC2CC2)c1", "product": "C#Cc1cc[c]c(CCC2CC2)c1 + [H]", "bond_dissociation_enthalpy_kj_per_mol": 472}
{"substituent": "acetamido", "molecule": "C#Cc1cccc(CCNC(C)=O)c1", "product": "C#Cc1cc[c]c(CCNC(C)=O)c1 + [H]", "bond_dissociation_enthalpy_kj_per_mol": 472}
{"substituent": "methyl", "molecule": "C#Cc1cccc(CCC)c1", "product": "C#Cc1cc[c]c(CCC)c1 + [H]", "bond_dissociation_enthalpy_kj_per_mol": 472}
{"substituent": "mercapto", "molecule": "C#Cc1cccc(CCS)c1", "product": "C#Cc1cc[c]c(CCS)c1 + [H]", "bond_dissociation_enthalpy_kj_per_mol": 472}
{"substituent": "methoxycarbonyl", "molecule": "C#Cc1cccc(CCC(=O)OC)c1", "product": "C#Cc1cc[c]c(CCC(=O)OC)c1 + [H]", "bond_dissociation_enthalpy_kj_per_mol": 472}
{"substituent": "acetyl", "molecule": "C#Cc1cccc(CCC(C)=O)c1", "product": "C#Cc1cc[c]c(CCC(C)=O)c1 + [H]", "bond_dissociation_enthalpy_kj_per_mol": 472}
{"substituent": "methylthio", "molecule": "C#Cc1cccc(CCSC)c1", "product": "C#Cc1cc[c]c(CCSC)c1 + [H]", "bond_dissociation_enthalpy_kj_per_mol": 472}
{"substituent": "vinyl", "molecule": "C#Cc1cccc(CCC=C)c1", "product": "C#Cc1cc[c]c(CCC=C)c1 + [H]", "bond_dissociation_enthalpy_kj_per_mol": 472}
{"substituent": "formyl", "molecule": "C#Cc1cccc(CCC=O)c1", "product": "C#Cc1cc[c]c(CCC=O)c1 + [H]", "bond_dissociation_enthalpy_kj_per_mol": 472}
{"substituent": "tert-butyl", "molecule": "C#Cc1cccc(CCC(C)(C)C)c1", "product": "C#Cc1cc[c]c(CCC(C)(C)C)c1 + [H]", "bond_dissociation_enthalpy_kj_per_mol": 472}
{"substituent": "amino", "molecule": "C#Cc1cccc(CCN)c1", "product": "C#Cc1cc[c]c(CCN)c1 + [H]", "bond_dissociation_enthalpy_kj_per_mol": 472}
{"substituent": "carboxy", "molecule": "C#Cc1cccc(CCC(=O)O)c1", "product": "C#Cc1cc[c]c(CCC(=O)O)c1 + [H]", "bond_dissociation_enthalpy_kj_per_mol": 472}
{"substituent": "H", "molecule": "C#Cc1cccc(CC)c1", "product": "C#Cc1cc[c]c(CC)c1 + [H]", "bond_dissociation_enthalpy_kj_per_mol": 472}
{"substituent": "carbamoyl", "molecule": "C#Cc1cccc(CCC(N)=O)c1", "product": "C#Cc1cc[c]c(CCC(N)=O)c1 + [H]", "bond_dissociation_enthalpy_kj_per_mol": 472}
{"substituent": "ethynyl", "molecule": "C#CCCc1cccc(C#C)c1", "product": "C#CCCc1[c]ccc(C#C)c1 + [H]", "bond_dissociation_enthalpy_kj_per_mol": 472}
{"substituent": "acetoxy", "molecule": "C#Cc1cccc(CCOC(C)=O)c1", "product": "C#Cc1cc[c]c(CCOC(C)=O)c1 + [H]", "bond_dissociation_enthalpy_kj_per_mol": 472}
{"substituent": "hydroxy", "molecule": "C#Cc1cccc(CCO)c1", "product": "C#Cc1cc[c]c(CCO)c1 + [H]", "bond_dissociation_enthalpy_kj_per_mol": 472}
{"substituent": "dimethylamino", "molecule": "C#Cc1cccc(CCN(C)C)c1", "product": "C#Cc1cc[c]c(CCN(C)C)c1 + [H]", "bond_dissociation_enthalpy_kj_per_mol": 472}
{"substituent": "methoxy", "molecule": "C#Cc1cccc(CCOC)c1", "product": "C#Cc1cc[c]c(CCOC)c1 + [H]", "bond_dissociation_enthalpy_kj_per_mol": 473}
{"substituent": "fluoro", "molecule": "C#Cc1cccc(CCF)c1", "product": "C#Cc1cc[c]c(CCF)c1 + [H]", "bond_dissociation_enthalpy_kj_per_mol": 473}
{"substituent": "nitro", "molecule": "C#Cc1cccc(CC[N+](=O)[O-])c1", "product": "C#Cc1cc[c]c(CC[N+](=O)[O-])c1 + [H]", "bond_dissociation_enthalpy_kj_per_mol": 473}
{"substituent": "chloro", "molecule": "C#Cc1cccc(CCCl)c1", "product": "C#Cc1cc[c]c(CCCl)c1 + [H]", "bond_dissociation_enthalpy_kj_per_mol": 473}
{"substituent": "bromo", "molecule": "C#Cc1cccc(CCBr)c1", "product": "C#Cc1cc[c]c(CCBr)c1 + [H]", "bond_dissociation_enthalpy_kj_per_mol": 473}
{"substituent": "trifluoromethyl", "molecule": "C#Cc1cccc(CCC(F)(F)F)c1", "product": "C#Cc1cc[c]c(CCC(F)(F)F)c1 + [H]", "bond_dissociation_enthalpy_kj_per_mol": 473}
{"substituent": "cyano", "molecule": "C#Cc1cccc(CCC#N)c1", "product": "C#Cc1cc[c]c(CCC#N)c1 + [H]", "bond_dissociation_enthalpy_kj_per_mol": 473}
{"substituent": "methylsulfonyl", "molecule": "C#Cc1cccc(CCS(C)(=O)=O)c1", "product": "C#Cc1cc[c]c(CCS(C)(=O)=O)c1 + [H]", "bond_dissociation_enthalpy_kj_per_mol": 477}

**Deprotonation enthalpy**

{"substituent": "nitro", "molecule": "CC(C)CC(=O)NC[N+](=O)[O-]", "product": "CC(C)CC(=O)N[CH-][N+](=O)[O-]", "deprotonation_enthalpy_kj_per_mol": 1441}
{"substituent": "formyl", "molecule": "CC(C)CC(=O)NCC=O", "product": "CC(C)CC(=O)N[CH-]C=O", "deprotonation_enthalpy_kj_per_mol": 1464}
{"substituent": "acetyl", "molecule": "CC(=O)CNC(=O)CC(C)C", "product": "CC(=O)[CH-]NC(=O)CC(C)C", "deprotonation_enthalpy_kj_per_mol": 1475}
{"substituent": "carboxy", "molecule": "CC(C)CC(=O)NCC(=O)O", "product": "CC(C)CC(=O)N[CH-]C(=O)O", "deprotonation_enthalpy_kj_per_mol": 1491}
{"substituent": "cyano", "molecule": "CC(C)CC(=O)NCC#N", "product": "CC(C)CC(=O)N[CH-]C#N", "deprotonation_enthalpy_kj_per_mol": 1502}
{"substituent": "methoxycarbonyl", "molecule": "COC(=O)CNC(=O)CC(C)C", "product": "COC(=O)[CH-]NC(=O)CC(C)C", "deprotonation_enthalpy_kj_per_mol": 1504}
{"substituent": "methylsulfonyl", "molecule": "CC(C)CC(=O)NCS(C)(=O)=O", "product": "CC(C)CC(=O)N[CH-]S(C)(=O)=O", "deprotonation_enthalpy_kj_per_mol": 1509}
{"substituent": "carbamoyl", "molecule": "CC(C)CC(=O)NCC(N)=O", "product": "CC(C)CC(=O)N[CH-]C(N)=O", "deprotonation_enthalpy_kj_per_mol": 1519}

**Hydrolysis of the C(=O)-N bond with O**

{"substituent": "chloro", "molecule": "NC(Cl)C(=O)NCS", "product": "NC(Cl)C(=O)O + NCS", "reaction_enthalpy_kj_per_mol": 29}
{"substituent": "H", "molecule": "NCC(=O)NCS", "product": "NCC(=O)O + NCS", "reaction_enthalpy_kj_per_mol": 29}
{"substituent": "aminomethyl", "molecule": "NCC(N)C(=O)NCS", "product": "NCC(N)C(=O)O + NCS", "reaction_enthalpy_kj_per_mol": 31}
{"substituent": "fluoro", "molecule": "NC(F)C(=O)NCS", "product": "NC(F)C(=O)O + NCS", "reaction_enthalpy_kj_per_mol": 31}
{"substituent": "ethyl", "molecule": "CCC(N)C(=O)NCS", "product": "CCC(N)C(=O)O + NCS", "reaction_enthalpy_kj_per_mol": 31}
{"substituent": "tert-butyl", "molecule": "CC(C)(C)C(N)C(=O)NCS", "product": "CC(C)(C)C(N)C(=O)O + NCS", "reaction_enthalpy_kj_per_mol": 31}
{"substituent": "bromo", "molecule": "NC(Br)C(=O)NCS", "product": "NC(Br)C(=O)O + NCS", "reaction_enthalpy_kj_per_mol": 32}
{"substituent": "2-hydroxyethyl", "molecule": "NC(CCO)C(=O)NCS", "product": "NC(CCO)C(=O)O + NCS", "reaction_enthalpy_kj_per_mol": 32}
{"substituent": "mercapto", "molecule": "NC(S)C(=O)NCS", "product": "NC(S)C(=O)O + NCS", "reaction_enthalpy_kj_per_mol": 32}
{"substituent": "acetyl", "molecule": "CC(=O)C(N)C(=O)NCS", "product": "CC(=O)C(N)C(=O)O + NCS", "reaction_enthalpy_kj_per_mol": 32}
{"substituent": "benzyl", "molecule": "NC(Cc1ccccc1)C(=O)NCS", "product": "NC(Cc1ccccc1)C(=O)O + NCS", "reaction_enthalpy_kj_per_mol": 32}
{"substituent": "methyl", "molecule": "CC(N)C(=O)NCS", "product": "CC(N)C(=O)O + NCS", "reaction_enthalpy_kj_per_mol": 32}
{"substituent": "isopropyl", "molecule": "CC(C)C(N)C(=O)NCS", "product": "CC(C)C(N)C(=O)O + NCS", "reaction_enthalpy_kj_per_mol": 32}
{"substituent": "vinyl", "molecule": "C=CC(N)C(=O)NCS", "product": "C=CC(N)C(=O)O + NCS", "reaction_enthalpy_kj_per_mol": 33}
{"substituent": "trifluoromethyl", "molecule": "NC(C(=O)NCS)C(F)(F)F", "product": "NC(C(=O)O)C(F)(F)F + NCS", "reaction_enthalpy_kj_per_mol": 33}
{"substituent": "hydroxymethyl", "molecule": "NC(CO)C(=O)NCS", "product": "NC(CO)C(=O)O + NCS", "reaction_enthalpy_kj_per_mol": 33}
{"substituent": "methylthio", "molecule": "CSC(N)C(=O)NCS", "product": "CSC(N)C(=O)O + NCS", "reaction_enthalpy_kj_per_mol": 33}
{"substituent": "acetoxy", "molecule": "CC(=O)OC(N)C(=O)NCS", "product": "CC(=O)OC(N)C(=O)O + NCS", "reaction_enthalpy_kj_per_mol": 33}
{"substituent": "ethynyl", "molecule": "C#CC(N)C(=O)NCS", "product": "C#CC(N)C(=O)O + NCS", "reaction_enthalpy_kj_per_mol": 34}
{"substituent": "methoxycarbonyl", "molecule": "COC(=O)C(N)C(=O)NCS", "product": "COC(=O)C(N)C(=O)O + NCS", "reaction_enthalpy_kj_per_mol": 34}
{"substituent": "nitro", "molecule": "NC(C(=O)NCS)[N+](=O)[O-]", "product": "NC(C(=O)O)[N+](=O)[O-] + NCS", "reaction_enthalpy_kj_per_mol": 34}
{"substituent": "cyclopropyl", "molecule": "NC(C(=O)NCS)C1CC1", "product": "NC(C(=O)O)C1CC1 + NCS", "reaction_enthalpy_kj_per_mol": 34}
{"substituent": "formyl", "molecule": "NC(C=O)C(=O)NCS", "product": "NC(C=O)C(=O)O + NCS", "reaction_enthalpy_kj_per_mol": 34}
{"substituent": "amino", "molecule": "NC(N)C(=O)NCS", "product": "NC(N)C(=O)O + NCS", "reaction_enthalpy_kj_per_mol": 34}
{"substituent": "phenyl", "molecule": "NC(C(=O)NCS)c1ccccc1", "product": "NC(C(=O)O)c1ccccc1 + NCS", "reaction_enthalpy_kj_per_mol": 35}
{"substituent": "cyano", "molecule": "N#CC(N)C(=O)NCS", "product": "N#CC(N)C(=O)O + NCS", "reaction_enthalpy_kj_per_mol": 36}
{"substituent": "methoxy", "molecule": "COC(N)C(=O)NCS", "product": "COC(N)C(=O)O + NCS", "reaction_enthalpy_kj_per_mol": 37}
{"substituent": "carboxy", "molecule": "NC(C(=O)O)C(=O)NCS", "product": "NC(C(=O)O)C(=O)O + NCS", "reaction_enthalpy_kj_per_mol": 38}
{"substituent": "hydroxy", "molecule": "NC(O)C(=O)NCS", "product": "NC(O)C(=O)O + NCS", "reaction_enthalpy_kj_per_mol": 39}
{"substituent": "methylsulfonyl", "molecule": "CS(=O)(=O)C(N)C(=O)NCS", "product": "CS(=O)(=O)C(N)C(=O)O + NCS", "reaction_enthalpy_kj_per_mol": 42}
{"substituent": "dimethylamino", "molecule": "CN(C)C(N)C(=O)NCS", "product": "CN(C)C(N)C(=O)O + NCS", "reaction_enthalpy_kj_per_mol": 43}